## Interaction energies (calculated, gas phase, molecules kept rigid in the shapes that they have in contact, zero with the same shapes far apart, ±0.1 kcal/mol)

### N#CCS and hydrogen chloride (Cl), N···Cl

distance (Å): interaction energy (kcal/mol)
- 2.91: -2.4
- 3.11: -4.9
- 3.31: -5.4
- 3.51: -5.1
- 3.71: -4.5
- 4.01: -3.5
- 4.31: -2.7
- 4.81: -1.7
- 5.31: -1.2
- 6.31: -0.6
- 7.31: -0.3
- 9.31: -0.2

### C#C/C=C/CS and dimethyl ether (COC), S···O

- 3.02: -2.9
- 3.22: -4.6
- 3.42: -5.0
- 3.62: -4.8
- 3.82: -4.3
- 4.12: -3.5
- 4.42: -2.8
- 4.92: -1.8
- 5.42: -1.2
- 6.42: -0.5
- 7.42: -0.2
- 9.42: 0.0

### S[C@@H]1CCN=N1 and benzonitrile (N#Cc1ccccc1), C···N

- 2.91: -4.2
- 3.11: -6.6
- 3.31: -7.2
- 3.51: -6.8
- 3.71: -6.1
- 4.01: -4.9
- 4.31: -3.9
- 4.81: -2.6
- 5.31: -1.8
- 6.31: -0.9
- 7.31: -0.5
- 9.31: -0.2

### CC(=O)CC=S and hydrogen cyanide (C#N), S···C

- 3.19: -3.4
- 3.39: -4.4
- 3.59: -4.7
- 3.79: -4.5
- 3.99: -4.2
- 4.29: -3.6
- 4.59: -3.0
- 5.09: -2.1
- 5.59: -1.5
- 6.59: -0.7
- 7.59: -0.4
- 9.59: -0.1